Interaction energies (calculated, isolated molecules, molecules kept rigid in the shapes that they have in contact, zero with the same shapes far apart, ±0.1 kcal/mol):

**CC(C)(N)C#N and C1CO1 (ethylene oxide), H···O**

| distance (Å) | interaction energy (kcal/mol) |
| --- | --- |
| 1.77 | -4.1 |
| 1.97 | -6.8 |
| 2.17 | -7.5 |
| 2.37 | -7.1 |
| 2.57 | -6.4 |
| 2.87 | -5.1 |
| 3.17 | -3.9 |
| 3.67 | -2.5 |
| 4.17 | -1.6 |
| 5.17 | -0.7 |
| 6.17 | -0.3 |
| 8.17 | -0.1 |

**Sc1ccco1 and CNC (dimethylamine), C···N**

| distance (Å) | interaction energy (kcal/mol) |
| --- | --- |
| 2.88 | -1.8 |
| 3.08 | -4.0 |
| 3.28 | -4.4 |
| 3.48 | -4.2 |
| 3.68 | -3.6 |
| 3.98 | -2.7 |
| 4.28 | -2.0 |
| 4.78 | -1.2 |
| 5.28 | -0.7 |
| 6.28 | -0.3 |
| 7.28 | -0.2 |
| 9.28 | -0.1 |